Geometry (computed, isolated molecules, Å, at the energy minimum)

O=C(N[C@@H]1CC[C@H](B(O)O)CC1)c1ccc(O)c(C(=O)O)c1, C14H18BNO6:

40
O=C(N[C@@H]1CC[C@H](B(O)O)CC1)c1ccc(O)c(C(=O)O)c1
C -0.76 1.60 -0.82
H -1.15 2.05 -2.89
C 2.73 1.24 2.60
O -5.38 -0.96 -1.95
H 0.83 0.20 -0.64
C -3.25 1.43 -1.14
C -2.10 1.27 -0.14
C 0.81 1.36 1.05
O 0.34 2.33 1.62
H -5.74 -0.19 -2.39
O 2.88 -3.29 0.58
H 4.42 1.10 3.93
C 3.36 -1.37 1.86
H -0.59 2.67 -0.72
C -1.68 -0.01 -2.53
H -1.58 -0.37 -3.55
H -4.05 -2.63 -0.94
H -2.23 1.90 0.73
H 2.46 2.24 2.89
C 1.96 0.60 1.63
H -3.59 0.76 -3.15
C 4.14 -0.70 2.82
B -4.02 -0.90 -1.80
H -3.19 2.43 -1.58
N 0.34 0.93 -0.15
H -4.21 1.39 -0.62
C 2.27 -0.70 1.27
O 5.20 -1.27 3.42
H 0.24 1.02 -2.64
C 3.81 0.61 3.19
H -2.07 0.23 0.21
O -3.41 -1.97 -1.20
H 1.68 -1.25 0.56
C -0.78 1.20 -2.30
H 3.21 -4.18 0.43
O 4.64 -3.37 1.95
C 3.70 -2.74 1.49
H 5.29 -2.17 3.06
C -3.16 0.34 -2.24
H -1.36 -0.82 -1.88

Rotational constants (GHz): 0.510, 0.119, 0.104

O=C(N[C@@H]1CC[C@@H](B(O)O)CC1)c1ccc(O)c(C(=O)O)c1, C14H18BNO6:

40
O=C(N[C@@H]1CC[C@@H](B(O)O)CC1)c1ccc(O)c(C(=O)O)c1
H -5.98 1.68 -3.54
O -5.87 -2.50 -1.57
H 1.64 -1.01 2.11
O -6.63 -0.36 -2.88
C -4.48 -0.55 -1.88
H 5.41 0.32 3.58
H -3.90 -3.50 -0.31
C 2.19 0.04 -0.38
C -2.25 -0.58 -0.93
H 3.30 1.86 -0.12
H -6.45 -1.91 -2.09
H 1.87 0.29 -1.39
H 5.44 2.30 0.25
H 4.27 0.52 -0.72
C 2.78 0.79 2.40
C 1.49 0.07 2.02
H -0.52 -0.97 0.92
C 1.08 0.40 0.60
O -0.67 1.12 -1.42
H -1.73 -2.42 0.09
C -4.72 -1.85 -1.38
O 5.89 2.15 1.09
C -3.24 0.06 -1.65
H 0.68 0.34 2.71
C -5.53 0.13 -2.64
C -0.97 0.16 -0.72
C -3.71 -2.50 -0.67
B 5.26 1.22 1.86
H 2.59 1.87 2.40
H -3.05 1.05 -2.04
C 3.92 0.48 1.42
C 3.48 0.78 -0.01
H 0.88 1.47 0.51
C -2.50 -1.87 -0.44
O -5.21 1.35 -3.06
O 5.86 0.98 3.05
H 2.37 -1.04 -0.34
H 3.06 0.53 3.42
H 4.11 -0.60 1.48
N -0.16 -0.30 0.27

Rotational constants (GHz): 0.975, 0.083, 0.079

C#CC(=C=O)CCl, C5H3ClO:

10
C#CC(=C=O)CCl
Cl 1.53 -0.11 2.01
O -0.90 -2.55 -0.95
C 0.19 0.69 -1.03
H 0.82 2.34 -2.45
H -0.56 0.87 1.62
C -0.56 -1.51 -0.57
C 0.52 1.57 -1.79
H -0.69 -0.87 1.90
C -0.20 -0.32 -0.11
C -0.15 -0.10 1.37

Rotational constants (GHz): 2.535, 1.614, 1.070

C=C/C=C(/S)C(=O)C(F)F, C6H6F2OS:

16
C=C/C=C(/S)C(=O)C(F)F
H 0.74 -1.82 -0.60
S -0.84 1.90 1.45
O 1.10 0.27 -1.53
C 0.51 -1.82 0.45
C 0.20 0.83 -0.95
H -0.46 1.63 -2.83
C -0.66 1.79 -1.78
H -0.15 -0.65 2.14
H 0.95 -3.87 0.71
H -0.12 2.92 0.98
C 0.08 -0.59 1.08
C -0.10 0.62 0.49
F -1.98 1.61 -1.54
C 0.64 -2.95 1.17
F -0.35 3.08 -1.47
H 0.43 -2.96 2.23

Rotational constants (GHz): 1.715, 0.750, 0.603

C=C/C=C(\S)C(=O)C(F)F, C6H6F2OS:

16
C=C/C=C(\S)C(=O)C(F)F
C 1.63 -1.86 -1.81
H -1.21 2.88 -0.70
H 0.95 0.01 -2.49
C -0.99 1.14 1.07
F 0.37 -0.10 2.58
H 1.68 -2.57 -0.99
C 0.99 -0.69 -1.66
S -0.48 2.06 -1.47
O -1.60 2.16 1.28
C -0.34 0.84 -0.22
H -1.45 0.54 3.08
H 2.12 -2.12 -2.73
C -0.91 0.14 2.23
C 0.33 -0.33 -0.43
H 0.38 -1.04 0.38
F -1.47 -1.05 1.88

Rotational constants (GHz): 1.264, 0.919, 0.588

CC(C)(OCCC(F)F)n1nc(S)nc1C(=O)O, C9H13F2N3O3S:

31
CC(C)(OCCC(F)F)n1nc(S)nc1C(=O)O
C 0.57 -0.10 1.66
C -1.90 -1.66 0.38
H 1.75 0.85 -3.13
H 2.48 -0.47 2.75
F 2.72 0.06 -0.81
C -0.03 1.75 2.44
H -1.13 3.68 2.89
O 2.49 -1.30 2.25
H 1.93 -1.66 -1.40
H -0.62 1.03 -2.41
C 1.40 -1.33 1.49
H -2.53 -1.51 1.25
O -0.46 -0.61 -1.14
H -3.17 0.72 0.32
O 1.14 -2.25 0.76
H -2.95 0.17 -1.35
H -2.51 -2.08 -0.43
H -1.09 -2.35 0.60
C 2.28 -0.73 -1.84
C 0.12 0.52 -1.79
C 1.25 0.01 -2.65
H -2.09 1.60 -0.74
H 0.50 1.23 -1.04
N 0.93 0.81 2.56
C -2.46 0.62 -0.49
S -0.02 3.19 3.44
C -1.34 -0.33 -0.09
N -0.56 0.29 1.03
H 0.87 -0.66 -3.42
N -0.95 1.49 1.53
F 3.36 -1.00 -2.62

Rotational constants (GHz): 0.506, 0.280, 0.246